# Enthalpies of isomers, computed (isolated molecules, 298.15 K)

## C7H10ClF3 (±0.2 kcal/mol)

isomer: relative enthalpy (kcal/mol)
FC(F)(F)[C@H]1CCCC[C@@H]1Cl: 0.6
FC(F)(F)[C@H]1CCCC[C@H]1Cl: 0.0

## C8H6N4O (±0.6 kcal/mol)

O/N=C/c1cccc2nncnc12: 49.5
c1cncc(Oc2ccnnn2)c1: 46.3
O=C(c1ccnnc1)n1cccn1: 30.2
CC(=O)c1ccnc2ncnnc12: 21.1
O=C(c1ccccn1)n1cnnc1: 6.1
NC(=O)c1ccc2nncnc2c1: 0.0

## C13H17NO2 (±0.3 kcal/mol)

COc1ccc([C@H](C=O)/C=C\N(C)C)cc1: 3.3
COc1ccc([C@H](C=O)/C=C/N(C)C)cc1: 0.0